**Computed reaction thermochemistry (isolated molecules, 298.15 K, ±0.6 kcal/mol)**

{"reaction": "CCCCCC(C)C + chlorine, ClCl ⇌ CC(C)CCCC(C)Cl + hydrogen chloride, Cl", "reaction_enthalpy_kcal_per_mol": -32.3, "gibbs_energy_of_reaction_kcal_per_mol": -31.2, "log10_k": 22.9}
{"reaction": "CC(=O)CNCCO ⇌ CC(=O)CNCC=O + hydrogen, [H][H]", "reaction_enthalpy_kcal_per_mol": 19.9, "gibbs_energy_of_reaction_kcal_per_mol": 10.5, "log10_k": -7.7}
{"reaction": "CN(CS)C(=O)CS + methane, C ⇌ CCS + CN(C=O)CS", "reaction_enthalpy_kcal_per_mol": 5.5, "gibbs_energy_of_reaction_kcal_per_mol": 3.3, "log10_k": -2.4}
{"reaction": "CS(=O)(=O)C(Nc1ccco1)C(=O)O + chlorine, ClCl ⇌ O=C(O)C(Nc1ccco1)S(=O)(=O)CCl + hydrogen chloride, Cl", "reaction_enthalpy_kcal_per_mol": -20.8, "gibbs_energy_of_reaction_kcal_per_mol": -20.6, "log10_k": 15.1}
{"reaction": "NCC1COC(=O)C1CF + methane, C ⇌ CC1C(=O)OCC1CN + fluoromethane, CF", "reaction_enthalpy_kcal_per_mol": 5.0, "gibbs_energy_of_reaction_kcal_per_mol": 3.8, "log10_k": -2.8}
{"reaction": "CCCN=NC + methane, C ⇌ ethane, CC + CCN=NC", "reaction_enthalpy_kcal_per_mol": 2.5, "gibbs_energy_of_reaction_kcal_per_mol": 1.9, "log10_k": -1.4}
{"reaction": "N#Cc1cccnc1C(N)=O + nitric acid, O[N+](=O)[O-] ⇌ N#Cc1c([N+](=O)[O-])ccnc1C(N)=O + water, O", "reaction_enthalpy_kcal_per_mol": -19.3, "gibbs_energy_of_reaction_kcal_per_mol": -18.1, "log10_k": 13.3}
{"reaction": "CSC(C)(C)CF + chlorine, ClCl ⇌ CC(C)(CF)SCCl + hydrogen chloride, Cl", "reaction_enthalpy_kcal_per_mol": -26.5, "gibbs_energy_of_reaction_kcal_per_mol": -25.7, "log10_k": 18.8}